Computed geometry (gas phase, Å, at the energy minimum)

**CCC[C@H](CN)C(F)F, C6H13F2N**

22
CCC[C@H](CN)C(F)F
C -2.88 -0.93 0.70
C -1.36 -0.98 0.58
C -0.82 0.09 -0.36
C 0.70 0.06 -0.49
C 1.40 0.69 0.70
N 2.84 0.42 0.65
C 1.16 0.74 -1.76
F 0.66 2.01 -1.83
F 0.69 0.07 -2.85
H -3.35 -1.06 -0.28
H -3.25 -1.71 1.36
H -3.20 0.03 1.09
H -1.06 -1.96 0.20
H -0.92 -0.87 1.57
H -1.27 -0.04 -1.35
H -1.13 1.08 -0.01
H 1.03 -0.98 -0.58
H 0.92 0.34 1.62
H 1.25 1.77 0.66
H 3.33 0.98 1.34
H 3.02 -0.54 0.88
H 2.24 0.80 -1.84

Rotational constants (GHz): 1.778, 1.010, 0.757

**C=CCC(C)(C)[C@]12CC[C@@H](NO)[C@H]1CN2CCc1nnno1, C15H25N5O2**

47
C=CCC(C)(C)[C@]12CC[C@@H](NO)[C@H]1CN2CCc1nnno1
C -1.90 1.12 3.38
C -1.26 0.30 2.55
C 0.20 0.02 2.61
C 1.11 0.71 1.56
C 1.08 2.22 1.80
C 2.53 0.18 1.82
C 0.69 0.41 0.11
C 1.75 0.80 -0.93
C 0.99 1.19 -2.20
C -0.27 1.86 -1.66
N -1.31 1.90 -2.67
O -2.36 2.75 -2.17
C -0.64 1.00 -0.46
C -1.06 -0.43 -0.81
N 0.11 -0.96 -0.08
C 0.89 -2.01 -0.69
C 0.21 -3.37 -0.53
C -1.06 -3.46 -1.28
N -2.25 -3.65 -0.81
N -3.07 -3.62 -1.93
N -2.42 -3.43 -2.98
O -1.05 -3.31 -2.60
H -1.38 1.64 4.17
H -2.97 1.28 3.31
H -1.83 -0.21 1.78
H 0.58 0.33 3.59
H 0.35 -1.06 2.52
H 1.71 2.76 1.10
H 1.45 2.44 2.81
H 0.07 2.62 1.73
H 2.59 -0.89 1.62
H 2.80 0.34 2.86
H 3.27 0.69 1.20
H 2.49 0.01 -1.10
H 2.31 1.67 -0.57
H 0.72 0.31 -2.78
H 1.57 1.85 -2.85
H -0.03 2.87 -1.31
H -0.95 2.42 -3.47
H -3.13 2.19 -2.24
H -1.29 1.51 0.25
H -2.01 -0.78 -0.41
H -1.04 -0.63 -1.89
H 1.08 -1.83 -1.76
H 1.86 -2.06 -0.20
H 0.88 -4.15 -0.90
H -0.01 -3.55 0.51

Rotational constants (GHz): 0.355, 0.218, 0.187

**C=CCC(C)(C)[C@]12CC[C@@H](NO)[C@@H]1CN2CCc1nnno1, C15H25N5O2**

47
C=CCC(C)(C)[C@]12CC[C@@H](NO)[C@@H]1CN2CCc1nnno1
C 0.50 -3.21 -3.42
C -0.23 -2.87 -2.36
C 0.31 -2.17 -1.15
C -0.21 -0.72 -0.95
C 0.20 0.11 -2.17
C -1.73 -0.76 -0.88
C 0.44 0.00 0.28
C 1.94 -0.31 0.41
C 1.91 -1.55 1.38
C 0.50 -1.62 2.08
N 0.70 -1.82 3.51
O -0.60 -2.06 4.08
C 0.06 -0.23 1.73
C -1.06 0.82 1.58
N -0.28 1.35 0.40
C 0.54 2.50 0.69
C -0.34 3.75 0.71
C -1.13 3.86 -0.54
N -2.42 3.91 -0.66
N -2.63 3.98 -2.02
N -1.56 3.98 -2.66
O -0.50 3.90 -1.71
H 0.07 -3.73 -4.26
H 1.55 -2.97 -3.47
H -1.28 -3.14 -2.35
H 0.06 -2.77 -0.28
H 1.40 -2.17 -1.24
H -0.25 -0.30 -3.07
H -0.15 1.14 -2.05
H 1.28 0.12 -2.31
H -2.13 -1.20 -1.79
H -2.14 0.24 -0.79
H -2.08 -1.37 -0.04
H 2.47 0.51 0.88
H 2.45 -0.55 -0.53
H 2.67 -1.44 2.16
H 2.12 -2.48 0.85
H -0.13 -2.40 1.67
H 1.17 -2.71 3.64
H -0.66 -1.39 4.77
H 0.81 0.36 2.28
H -1.14 1.52 2.41
H -2.04 0.48 1.29
H 1.28 2.59 -0.11
H 1.08 2.44 1.65
H 0.27 4.65 0.83
H -1.05 3.72 1.54

Rotational constants (GHz): 0.373, 0.204, 0.154

**Brc1cnc[nH]1, C3H3BrN2**

9
Brc1cnc[nH]1
Br 1.04 0.49 -2.49
C 0.25 0.04 -0.87
C -0.67 -0.90 -0.53
N -0.94 -0.82 0.82
C -0.18 0.14 1.28
N 0.57 0.71 0.29
H -1.16 -1.61 -1.17
H -0.13 0.48 2.30
H 1.22 1.47 0.37

Rotational constants (GHz): 9.575, 1.314, 1.155

**O=S(=O)(N[C@H]1CCC[C@H]2CSCCCC[C@H]2CC1)c1cccnc1, C18H28N2O2S2**

52
O=S(=O)(N[C@H]1CCC[C@H]2CSCCCC[C@H]2CC1)c1cccnc1
O -3.08 -1.18 3.61
S -2.52 -2.11 2.67
O -3.17 -3.34 2.37
N -2.27 -1.39 1.23
C -2.16 0.08 1.11
C -0.87 0.56 1.79
C 0.44 -0.01 1.23
C 1.21 0.96 0.33
C 0.40 1.65 -0.77
C 1.27 2.80 -1.33
S 0.61 3.69 -2.76
C 1.56 2.97 -4.12
C 1.32 1.50 -4.48
C 1.86 0.48 -3.46
C 0.80 -0.18 -2.58
C -0.19 0.73 -1.84
C -1.34 -0.18 -1.35
C -2.35 0.43 -0.36
C -0.89 -2.47 3.23
C -0.43 -1.95 4.43
C 0.86 -2.29 4.83
C 1.61 -3.11 4.01
N 1.17 -3.62 2.85
C -0.06 -3.30 2.48
H -2.87 -1.82 0.54
H -2.99 0.54 1.66
H -0.96 0.33 2.85
H -0.87 1.66 1.74
H 0.24 -0.94 0.71
H 1.09 -0.27 2.07
H 2.07 0.45 -0.10
H 1.62 1.75 0.97
H -0.45 2.15 -0.30
H 2.27 2.46 -1.58
H 1.38 3.54 -0.54
H 1.30 3.60 -4.97
H 2.62 3.13 -3.91
H 1.81 1.34 -5.44
H 0.25 1.34 -4.65
H 2.64 0.95 -2.86
H 2.36 -0.32 -4.01
H 0.21 -0.84 -3.22
H 1.30 -0.83 -1.86
H -0.64 1.40 -2.58
H -1.88 -0.50 -2.24
H -0.92 -1.09 -0.92
H -3.35 0.09 -0.64
H -2.38 1.52 -0.46
H -1.07 -1.31 5.02
H 1.27 -1.92 5.76
H 2.62 -3.39 4.29
H -0.42 -3.71 1.54

Rotational constants (GHz): 0.421, 0.105, 0.098

**O=S(=O)(N[C@H]1CCC[C@@H]2CSCCCC[C@H]2CC1)c1cccnc1, C18H28N2O2S2**

52
O=S(=O)(N[C@H]1CCC[C@@H]2CSCCCC[C@H]2CC1)c1cccnc1
O -4.07 -0.54 -0.94
S -4.13 -0.04 0.39
O -5.36 0.28 1.04
N -3.23 1.30 0.45
C -1.84 1.28 -0.04
C -1.67 2.38 -1.08
C -0.35 2.38 -1.86
C 0.13 1.00 -2.33
C 1.23 0.31 -1.51
C 1.74 -0.89 -2.33
S 3.28 -0.55 -3.22
C 4.33 0.04 -1.87
C 4.37 -0.79 -0.58
C 3.43 -0.36 0.57
C 2.01 -0.94 0.59
C 0.90 -0.10 -0.06
C 0.60 1.13 0.83
C -0.88 1.34 1.14
C -3.28 -1.23 1.40
C -3.50 -1.25 2.77
C -2.74 -2.14 3.53
C -1.81 -2.94 2.88
N -1.61 -2.93 1.56
C -2.35 -2.09 0.83
H -3.40 1.85 1.28
H -1.72 0.32 -0.55
H -1.83 3.35 -0.60
H -2.49 2.25 -1.79
H -0.51 3.01 -2.74
H 0.44 2.88 -1.29
H 0.55 1.11 -3.33
H -0.72 0.32 -2.43
H 2.05 1.04 -1.43
H 1.88 -1.77 -1.72
H 1.02 -1.15 -3.10
H 4.10 1.08 -1.64
H 5.32 0.04 -2.33
H 5.39 -0.72 -0.20
H 4.21 -1.85 -0.82
H 3.40 0.73 0.61
H 3.92 -0.68 1.49
H 1.71 -1.08 1.64
H 2.03 -1.95 0.18
H 0.01 -0.74 -0.08
H 1.11 1.01 1.78
H 1.02 2.03 0.38
H -1.19 0.56 1.85
H -1.01 2.29 1.66
H -4.24 -0.61 3.22
H -2.87 -2.21 4.60
H -1.20 -3.63 3.44
H -2.21 -2.10 -0.24

Rotational constants (GHz): 0.355, 0.127, 0.109